Computed isomers of C7H14 (isolated molecules, 298.15 K, ±0.17 kcal/mol)

{"isomer": "CC[C@H]1C[C@@H](C)C1", "delta_h_relative_to_the_lowest_isomer_listed_kcal_per_mol": 0.0}
{"isomer": "CC[C@H]1C[C@H](C)C1", "delta_h_relative_to_the_lowest_isomer_listed_kcal_per_mol": 0.7}